Calculated reaction enthalpies from bond strengths (gas phase, 298.15 K, bond dissociation enthalpies in kcal/mol, from a machine-learned potential, ±0.6 kcal/mol):

O=[N+]([O-])c1cc(C2CC2)on1 + chloromethane, CCl -> nitromethane, C[N+](=O)[O-] + Clc1cc(C2CC2)on1: ΔH -5.5 kcal/mol
  broken: N-C in O=[N+]([O-])c1cc(C2CC2)on1 68.4, C-Cl in chloromethane, CCl 83.6
  formed: N-C in nitromethane, C[N+](=O)[O-] 60.5, C-Cl in Clc1cc(C2CC2)on1 97.0

CC#CC(O)C(=O)CC1CCC1 + ammonia, N -> methylamine, CN + C#CC(O)C(=O)CC1CCC1: ΔH 15.9 kcal/mol
  broken: C-C in CC#CC(O)C(=O)CC1CCC1 125.9, N-H in ammonia, N 107.2
  formed: C-N in methylamine, CN 84.2, C-H in C#CC(O)C(=O)CC1CCC1 133.0